Effects of one substituent, calculated (isolated molecules, 298.15 K, machine-learned potential, ±2 kJ/mol)

Bond dissociation enthalpy:

substituent,molecule,product,bond dissociation enthalpy (kJ/mol)
methoxy,COCOCOC,C[O] + [CH2]OCOC,372
methoxymethyl,COCCOCOC,[CH2]OCCOC + C[O],373
mercapto,COCOCS,C[O] + [CH2]OCS,375
hydroxy,COCOCO,C[O] + [CH2]OCO,375
carboxymethyl,COCOCCC(=O)O,C[O] + [CH2]OCCC(=O)O,376

Deprotonation enthalpy:

substituent,molecule,product,deprotonation enthalpy (kJ/mol)
nitro,CS(=O)(=O)NC[N+](=O)[O-],CS(=O)(=O)N[CH-][N+](=O)[O-],1409
formyl,CS(=O)(=O)NCC=O,CS(=O)(=O)N[CH-]C=O,1426
methoxycarbonyl,COC(=O)CNS(C)(=O)=O,COC(=O)[CH-]NS(C)(=O)=O,1466
methylsulfonyl,CS(=O)(=O)CNS(C)(=O)=O,CS(=O)(=O)[CH-]NS(C)(=O)=O,1470
carbamoyl,CS(=O)(=O)NCC(N)=O,CS(=O)(=O)N[CH-]C(N)=O,1477

Proton affinity:

substituent,molecule,product,proton affinity (kJ/mol)
fluoro,Fc1cc(F)on1,Fc1cc(F)o[nH+]1,790
methylsulfonyl,CS(=O)(=O)c1cc(F)on1,CS(=O)(=O)c1cc(F)o[nH+]1,798
hydroxy,Oc1cc(F)on1,Oc1cc(F)o[nH+]1,828
mercapto,Fc1cc(S)no1,Fc1cc(S)[nH+]o1,830
acetamido,CC(=O)Nc1cc(F)on1,CC(=O)Nc1cc(F)o[nH+]1,878